**Conformers, calculated (isolated molecules, atoms numbered as in the SMILES, hydrogens last, machine-learned potential, ±0.1 kcal/mol)**

CC(=O)CC[C@@H](C)C(N)=O

conformer,shape,energy above the lowest (kcal/mol)
1,C1-C2-C4-C5 -91°; C2-C4-C5-C6 -62°; C4-C5-C6-C7 178°; C5-C6-C8-N9 101°; C6-C8-N9-H22 -172°; hydrogen bond N9-H···O3 2.12 Å,0.00
2,C1-C2-C4-C5 -178°; C2-C4-C5-C6 71°; C4-C5-C6-C7 92°; C5-C6-C8-N9 75°; C6-C8-N9-H22 -171°; hydrogen bond N9-H···O3 2.18 Å,0.81
3,C1-C2-C4-C5 81°; C2-C4-C5-C6 59°; C4-C5-C6-C7 164°; C5-C6-C8-N9 142°; C6-C8-N9-H22 -172°,1.61
4,C1-C2-C4-C5 -172°; C2-C4-C5-C6 -176°; C4-C5-C6-C7 179°; C5-C6-C8-N9 141°; C6-C8-N9-H22 7°,2.57

CC(=O)CC[C@@H](C)C1CC1

conformer,shape,energy above the lowest (kcal/mol)
1,C1-C2-C4-C5 167°; C2-C4-C5-C6 -65°; C4-C5-C6-C7 -178°; C5-C6-C8-C9 162°,0.00
2,C1-C2-C4-C5 -168°; C2-C4-C5-C6 70°; C4-C5-C6-C7 67°; C5-C6-C8-C9 151°,0.52
3,C1-C2-C4-C5 62°; C2-C4-C5-C6 55°; C4-C5-C6-C7 60°; C5-C6-C8-C9 83°,1.10
4,C1-C2-C4-C5 -82°; C2-C4-C5-C6 -176°; C4-C5-C6-C7 179°; C5-C6-C8-C9 91°,1.55
5,C1-C2-C4-C5 45°; C2-C4-C5-C6 77°; C4-C5-C6-C7 171°; C5-C6-C8-C9 88°,1.79

CC(=O)CC[C@@H](C)CO

conformer,shape,energy above the lowest (kcal/mol)
1,C1-C2-C4-C5 -170°; C2-C4-C5-C6 86°; C4-C5-C6-C7 174°; C5-C6-C8-O9 -62°; C6-C8-O9-H23 78°; hydrogen bond O9-H···O3 1.95 Å,0.00
2,C1-C2-C4-C5 168°; C2-C4-C5-C6 -84°; C4-C5-C6-C7 -63°; C5-C6-C8-O9 61°; C6-C8-O9-H23 -77°; hydrogen bond O9-H···O3 1.94 Å,0.54
3,C1-C2-C4-C5 165°; C2-C4-C5-C6 -59°; C4-C5-C6-C7 -169°; C5-C6-C8-O9 73°; C6-C8-O9-H23 61°,2.06
4,C1-C2-C4-C5 -161°; C2-C4-C5-C6 82°; C4-C5-C6-C7 -178°; C5-C6-C8-O9 71°; C6-C8-O9-H23 69°,2.65
5,C1-C2-C4-C5 168°; C2-C4-C5-C6 -63°; C4-C5-C6-C7 -176°; C5-C6-C8-O9 -54°; C6-C8-O9-H23 -66°,2.88

CC(=O)CC[C@@H](C)S

conformer,shape,energy above the lowest (kcal/mol)
1,C1-C2-C4-C5 172°; C2-C4-C5-C6 -68°; C4-C5-C6-C7 174°; C5-C6-S8-H20 -66°,0.00
2,C1-C2-C4-C5 179°; C2-C4-C5-C6 -178°; C4-C5-C6-C7 173°; C5-C6-S8-H20 -66°,0.85
3,C1-C2-C4-C5 172°; C2-C4-C5-C6 -65°; C4-C5-C6-C7 -180°; C5-C6-S8-H20 76°,0.92
4,C1-C2-C4-C5 -177°; C2-C4-C5-C6 -174°; C4-C5-C6-C7 175°; C5-C6-S8-H20 -178°,1.29
5,C1-C2-C4-C5 -177°; C2-C4-C5-C6 -175°; C4-C5-C6-C7 178°; C5-C6-S8-H20 72°,1.49